**Calculated reaction thermochemistry (gas phase, 298.15 K, ±2 kJ/mol)**

reaction: heat of reaction (kJ/mol)
- CCCC=[N+]=[N-] + CF (fluoromethane) → [N-]=[N+]=CCCCF + C (methane): -25.5
- [N-]=[N+]=CCC(Cl)CF + Cl (hydrogen chloride) → [N-]=[N+]=CCCCF + ClCl (chlorine): 126.0
- OCCCCF + N#N (nitrogen) → [N-]=[N+]=CCCCF + O (water): 240.7
- CCC=[N+]=[N-] + CCF → [N-]=[N+]=CCCCF + C (methane): -11.6
- [N-]=[N+]=CCCC(F)Cl + Cl (hydrogen chloride) → [N-]=[N+]=CCCCF + ClCl (chlorine): 130.9
- C=CCN=[N+]=[N-] + Br (hydrogen bromide) → [N-]=[N+]=NCCCBr: -74.7
- CBr (bromomethane) + CCCN=[N+]=[N-] → [N-]=[N+]=NCCCBr + C (methane): -19.2
- NCCCBr + N#N (nitrogen) → [N-]=[N+]=NCCCBr + [H][H] (hydrogen): 318.4
- BrCCCn1ccnn1 → [N-]=[N+]=NCCCBr + C#C (acetylene): 280.8
- [N-]=[N+]=NC(Cl)CCBr + Cl (hydrogen chloride) → [N-]=[N+]=NCCCBr + ClCl (chlorine): 128.8
- [N-]=[N+]=NCCC(Cl)Br + Cl (hydrogen chloride) → [N-]=[N+]=NCCCBr + ClCl (chlorine): 110.1
- [N-]=[N+]=NCCCCl + Br (hydrogen bromide) → [N-]=[N+]=NCCCBr + Cl (hydrogen chloride): -9.1
- CCBr (bromoethane) + CCN=[N+]=[N-] → [N-]=[N+]=NCCCBr + C (methane): -12.3
- CCCCCCN=[N+]=[N-] → [N-]=[N+]=NCCCC1CC1 + [H][H] (hydrogen): 149.4
- CCC1CC1 (ethylcyclopropane) + CCN=[N+]=[N-] → [N-]=[N+]=NCCCC1CC1 + C (methane): -12.6
- [N-]=[N+]=NCCCC1CC1Cl + Cl (hydrogen chloride) → [N-]=[N+]=NCCCC1CC1 + ClCl (chlorine): 118.0
- [N-]=[N+]=NC(Cl)CCC1CC1 + Cl (hydrogen chloride) → [N-]=[N+]=NCCCC1CC1 + ClCl (chlorine): 130.8
- CCCC1CC1 + CN=[N+]=[N-] (methyl azide) → [N-]=[N+]=NCCCC1CC1 + C (methane): -21.6
- CC(C)CCCN=[N+]=[N-] → [N-]=[N+]=NCCCC1CC1 + [H][H] (hydrogen): 155.2
- NCCCC1CC1 + N#N (nitrogen) → [N-]=[N+]=NCCCC1CC1 + [H][H] (hydrogen): 314.6
- c1cn(CCCC2CC2)nn1 → [N-]=[N+]=NCCCC1CC1 + C#C (acetylene): 279.6
- C=CC[SiH3] + Br (hydrogen bromide) → [SiH3]CCCBr: -67.0
- [SiH3]C(Cl)CCBr + Cl (hydrogen chloride) → [SiH3]CCCBr + ClCl (chlorine): 119.3
- [SiH3]CCCCl + Br (hydrogen bromide) → [SiH3]CCCBr + Cl (hydrogen chloride): -9.0
- CCCBr + C[SiH3] → [SiH3]CCCBr + C (methane): 0.4
- CBr (bromomethane) + CCC[SiH3] → [SiH3]CCCBr + C (methane): -19.0
- [SiH3]CC(Cl)CBr + Cl (hydrogen chloride) → [SiH3]CCCBr + ClCl (chlorine): 127.4
- NCCC[SiH3] + Br (hydrogen bromide) → [SiH3]CCCBr + N (ammonia): -24.6
- C#CC(Br)CCCl + Cl (hydrogen chloride) → C#CC(Br)CC + ClCl (chlorine): 119.4
- C#CC(Br)C(C)Cl + Cl (hydrogen chloride) → C#CC(Br)CC + ClCl (chlorine): 123.8
- C=CC(Br)CC → C#CC(Br)CC + [H][H] (hydrogen): 181.1
- C#CC(Cl)CC + Br (hydrogen bromide) → C#CC(Br)CC + Cl (hydrogen chloride): -10.3
- C#CC(N)CC + Br (hydrogen bromide) → C#CC(Br)CC + N (ammonia): -12.4
- C#CCBr + CCC (propane) → C#CC(Br)CC + C (methane): -24.5
- C#CC=CC + Br (hydrogen bromide) → C#CC(Br)CC: -47.1
- C#C (acetylene) + CCC(C)Br → C#CC(Br)CC + C (methane): -12.3
- BrCBr + C#CCCC → C#CCCC(Br)Br + C (methane): -28.9
- C#CCCC(Cl)Br + Br (hydrogen bromide) → C#CCCC(Br)Br + Cl (hydrogen chloride): -6.6
- C=CCCC(Br)Br → C#CCCC(Br)Br + [H][H] (hydrogen): 168.6
- C#CCCC(Cl)(Br)Br + Cl (hydrogen chloride) → C#CCCC(Br)Br + ClCl (chlorine): 94.4
- C#CC(Cl)CC(Br)Br + Cl (hydrogen chloride) → C#CCCC(Br)Br + ClCl (chlorine): 108.3
- C#CCCC(N)Br + Br (hydrogen bromide) → C#CCCC(Br)Br + N (ammonia): 18.3
- C#CCC=CBr + Br (hydrogen bromide) → C#CCCC(Br)Br: -67.4
- C#CC (propyne) + CCC(Br)Br → C#CCCC(Br)Br + C (methane): -9.2
- C#CC(Cl)CCCBr + Cl (hydrogen chloride) → C#CCCCCBr + ClCl (chlorine): 111.9
- C=CCCCCBr → C#CCCCCBr + [H][H] (hydrogen): 165.4
- C#CCCCCN + Br (hydrogen bromide) → C#CCCCCBr + N (ammonia): -26.2
- C#CCC (ethylacetylene) + CCCBr → C#CCCCCBr + C (methane): -13.7
- C#CCCC=C + Br (hydrogen bromide) → C#CCCCCBr: -74.1
- C#CCCC(Cl)CBr + Cl (hydrogen chloride) → C#CCCCCBr + ClCl (chlorine): 127.6
- C#CCCC + CCBr (bromoethane) → C#CCCCCBr + C (methane): -13.5
- C#CCCCCCl + Br (hydrogen bromide) → C#CCCCCBr + Cl (hydrogen chloride): -9.3
- C=CC(Br)CC + CC (ethane) → C=C(C)C(Br)CC + C (methane): -26.6
- C=C(C)C (isobutene) + CCCBr → C=C(C)C(Br)CC + C (methane): -19.3
- C=C(C)C(N)CC + Br (hydrogen bromide) → C=C(C)C(Br)CC + N (ammonia): -23.5
- CCC(Br)C(C)CO → C=C(C)C(Br)CC + O (water): 27.1
- CCC(Br)C(C)CCl → C=C(C)C(Br)CC + Cl (hydrogen chloride): 53.0
- CCC(Br)C(C)(C)Cl → C=C(C)C(Br)CC + Cl (hydrogen chloride): 67.9
- CCC(Br)C(C)(Br)CBr → C=C(C)C(Br)CC + BrBr (bromine): 112.0
- CCC(Br)C(C)(C)O → C=C(C)C(Br)CC + O (water): 55.3
- CC#CC + CCCBr → CC#CC(Br)CC + C (methane): -8.4
- CC#CC(Br)CCCl + Cl (hydrogen chloride) → CC#CC(Br)CC + ClCl (chlorine): 120.0
- CC#CC(Br)C(C)Cl + Cl (hydrogen chloride) → CC#CC(Br)CC + ClCl (chlorine): 125.6
- C#CC(Br)CC + CC (ethane) → CC#CC(Br)CC + C (methane): -31.9
- CC#CC(N)CC + Br (hydrogen bromide) → CC#CC(Br)CC + N (ammonia): -15.7
- CC#CC(Cl)CC + Br (hydrogen bromide) → CC#CC(Br)CC + Cl (hydrogen chloride): -10.5
- CC#CC=CC + Br (hydrogen bromide) → CC#CC(Br)CC: -49.7
- CC=CC(Br)CC → CC#CC(Br)CC + [H][H] (hydrogen): 172.5
- CC#CC(N)CCN + Br (hydrogen bromide) → CC#CC(Br)CCN + N (ammonia): -18.1
- CC=CC(Br)CCN → CC#CC(Br)CCN + [H][H] (hydrogen): 172.0
- C#CC(Br)CCN + CC (ethane) → CC#CC(Br)CCN + C (methane): -31.1
- CC#CC(Cl)(Br)CCN + Cl (hydrogen chloride) → CC#CC(Br)CCN + ClCl (chlorine): 99.5
- NCCC(Br)C#CCCl + Cl (hydrogen chloride) → CC#CC(Br)CCN + ClCl (chlorine): 100.4
- CC#CCBr + CCCN → CC#CC(Br)CCN + C (methane): -27.3
- CC#CC=CCN + Br (hydrogen bromide) → CC#CC(Br)CCN: -56.9
- CC#CC(Cl)CCN + Br (hydrogen bromide) → CC#CC(Br)CCN + Cl (hydrogen chloride): -10.7
- C=CCCC#CC + Br (hydrogen bromide) → CC#CCCC(C)Br: -86.4
- CC#CC(Cl)CC(C)Br + Cl (hydrogen chloride) → CC#CCCC(C)Br + ClCl (chlorine): 115.4
- CC=CCCC(C)Br → CC#CCCC(C)Br + [H][H] (hydrogen): 160.7
- CC#CCCC(C)(Cl)Br + Cl (hydrogen chloride) → CC#CCCC(C)Br + ClCl (chlorine): 113.8
- CC#CCCC(C)N + Br (hydrogen bromide) → CC#CCCC(C)Br + N (ammonia): -24.5
- CC#CCC=CC + Br (hydrogen bromide) → CC#CCCC(C)Br: -78.0
- CC#CC + CCC(C)Br → CC#CCCC(C)Br + C (methane): -12.0
- CC#CCCC(C)Cl + Br (hydrogen bromide) → CC#CCCC(C)Br + Cl (hydrogen chloride): -7.9
- CC(=O)CCC(C)N + Br (hydrogen bromide) → CC(=O)CCC(C)Br + N (ammonia): -22.6
- CC(O)CCC(C)Br → CC(=O)CCC(C)Br + [H][H] (hydrogen): 52.6
- CC(Br)CCC(C)(O)C#N → CC(=O)CCC(C)Br + C#N (hydrogen cyanide): 39.2
- CC(=O)CCC(C)(Cl)Br + Cl (hydrogen chloride) → CC(=O)CCC(C)Br + ClCl (chlorine): 114.6
- CC(=O)CCC(C)Cl + Br (hydrogen bromide) → CC(=O)CCC(C)Br + Cl (hydrogen chloride): -7.9
- CC(=O)CC(Cl)C(C)Br + Cl (hydrogen chloride) → CC(=O)CCC(C)Br + ClCl (chlorine): 119.7
- CN=C(C)CCC(C)Br + O (water) → CC(=O)CCC(C)Br + CN (methylamine): -6.9
- CC(Br)CCC(C)(O)O → CC(=O)CCC(C)Br + O (water): 16.2